# Computed reaction thermochemistry (isolated molecules, 298.15 K, from a machine-learned potential, ±3 kJ/mol)

reaction                                                                   type                                heat of reaction (kJ/mol)
CC(=O)CC(O)C(O)Cc1ccc(C)cc1 + ClCl = CC(=O)CC(O)C(O)(Cl)Cc1ccc(C)cc1 + Cl  chlorination of a saturated carbon  -135
COC(=O)N1CCN(C(C)=O)CC1 + C = CC + COC(=O)N1CCN(C=O)CC1                    exchange of groups with methane     28
COC(=O)N1CCC(C#N)CC1 + O = COC(=O)N1CCC(C(N)=O)CC1                         addition of water to the C≡N bond   -71
N#CCNC[N+](=O)[O-] + C = CC#N + CNC[N+](=O)[O-]                            exchange of groups with methane     -6